Conformers (computed, isolated molecules, atoms numbered as in the SMILES, hydrogens last, ±0.1 kcal/mol):

**C[C@H]1CCC[C@@H]1C(C)(C)C**

conformer: shape, ΔE (kcal/mol)
1: C5-C6-C7-C8 -64°, 0.00
2: C5-C6-C7-C8 45°, 1.78

**C[C@H]1CCC[C@@H]1C(F)(F)F**

1: C5-C6-C7-F8 -65°, 0.00
2: C5-C6-C7-F8 -57°, 0.93

**C[C@H]1CCC[C@H]1C(N)=O**

1: C5-C6-C7-N8 -140°; C6-C7-N8-H21 -174°, 0.00
2: C5-C6-C7-N8 -143°; C6-C7-N8-H21 -173°, 0.16
3: C5-C6-C7-N8 -161°; C6-C7-N8-H21 3°, 0.50
4: C5-C6-C7-N8 -17°; C6-C7-N8-H21 -3°, 1.35
5: C5-C6-C7-N8 30°; C6-C7-N8-H21 -175°, 1.70

**C[C@H]1CCC[C@H]1CO**

1: C5-C6-C7-O8 -178°; C6-C7-O8-H22 -59°, 0.00
2: C5-C6-C7-O8 -65°; C6-C7-O8-H22 177°, 0.46
3: C5-C6-C7-O8 55°; C6-C7-O8-H22 69°, 0.93
4: C5-C6-C7-O8 -63°; C6-C7-O8-H22 61°, 1.12
5: C5-C6-C7-O8 53°; C6-C7-O8-H22 -68°, 1.74